Calculated positions (Å), molecules relaxed and distorted. Atoms in the order of the SMILES, hydrogens last

O=C1OC[C@H](CCO)[C@H]1c1ccc(Cl)cc1

Relaxed:
atom	x (Å)	y (Å)	z (Å)
O1	2.876	-1.769	-0.296
C2	1.681	-1.785	-0.259
O3	0.976	-2.877	0.112
C4	-0.439	-2.599	0.076
C5	-0.552	-1.080	0.158
C6	-1.827	-0.477	-0.408
C7	-3.063	-0.779	0.407
O8	-3.273	-2.187	0.380
C9	0.712	-0.659	-0.599
C10	1.219	0.720	-0.305
C11	1.837	1.010	0.912
C12	2.265	2.297	1.204
C13	2.073	3.304	0.267
Cl14	2.613	4.911	0.622
C15	1.467	3.043	-0.951
C16	1.043	1.746	-1.228
H17	-0.898	-3.125	0.904
H18	-0.848	-2.979	-0.861
H19	-0.438	-0.774	1.203
H20	-1.978	-0.837	-1.429
H21	-1.708	0.608	-0.458
H22	-2.926	-0.432	1.435
H23	-3.923	-0.256	-0.019
H24	-4.069	-2.388	0.876
H25	0.515	-0.750	-1.673
H26	2.005	0.221	1.633
H27	2.750	2.521	2.143
H28	1.334	3.836	-1.671
H29	0.578	1.535	-2.182

52.8 kcal/mol higher:
atom	x (Å)	y (Å)	z (Å)
O1	2.881	-1.819	-0.336
C2	1.660	-1.763	-0.180
O3	0.987	-2.924	0.163
C4	-0.434	-2.570	0.060
C5	-0.654	-1.092	0.177
C6	-1.798	-0.502	-0.393
C7	-3.029	-0.714	0.369
O8	-3.244	-2.167	0.395
C9	0.737	-0.702	-0.607
C10	1.171	0.677	-0.433
C11	1.822	1.006	0.986
C12	2.277	2.300	1.165
C13	2.070	3.291	0.240
Cl14	2.584	4.897	0.607
C15	1.421	3.007	-0.911
C16	1.108	1.739	-1.278
H17	-0.872	-3.183	0.845
H18	-0.866	-3.049	-0.853
H19	-0.419	-0.803	1.204
H20	-1.939	-0.788	-1.432
H21	-1.775	0.616	-0.391
H22	-2.924	-0.499	1.431
H23	-3.910	-0.349	-0.102
H24	-4.055	-2.374	0.881
H25	0.530	-0.728	-1.634
H26	1.962	0.217	1.643
H27	2.724	2.571	2.140
H28	1.316	3.874	-1.750
H29	0.575	1.581	-2.202

C/C=C/C=C\C=C/CC(C)=O

Relaxed:
atom	x (Å)	y (Å)	z (Å)
C1	3.713	1.523	-2.742
C2	2.791	1.779	-1.598
C3	1.979	0.861	-1.053
C4	1.103	1.158	0.063
C5	0.251	0.305	0.672
C6	0.047	-1.083	0.311
C7	-0.815	-1.932	0.900
C8	-1.752	-1.612	2.029
C9	-3.163	-1.459	1.477
C10	-3.491	-0.133	0.845
O11	-3.960	-2.369	1.531
H12	3.481	2.176	-3.585
H13	3.644	0.490	-3.079
H14	4.748	1.723	-2.461
H15	2.785	2.782	-1.182
H16	1.980	-0.142	-1.463
H17	1.152	2.176	0.435
H18	-0.334	0.698	1.495
H19	0.637	-1.474	-0.508
H20	-0.882	-2.942	0.516
H21	-1.457	-0.695	2.538
H22	-1.767	-2.429	2.747
H23	-3.553	0.626	1.627
H24	-2.698	0.168	0.161
H25	-4.442	-0.194	0.324

45.5 kcal/mol higher:
atom	x (Å)	y (Å)	z (Å)
C1	3.713	1.523	-2.742
C2	2.791	1.779	-1.598
C3	1.979	0.861	-1.053
C4	1.103	1.158	0.063
C5	0.251	0.305	0.672
C6	0.047	-1.083	0.311
C7	-0.815	-1.932	0.900
C8	-1.747	-1.366	1.814
C9	-3.163	-1.459	1.477
C10	-3.491	-0.133	0.845
O11	-3.960	-2.369	1.531
H12	3.481	2.176	-3.585
H13	3.644	0.490	-3.079
H14	4.748	1.723	-2.461
H15	2.785	2.782	-1.182
H16	1.980	-0.142	-1.463
H17	1.152	2.176	0.435
H18	-0.334	0.698	1.495
H19	0.637	-1.474	-0.508
H20	-0.882	-2.942	0.516
H21	-1.457	-0.695	2.538
H22	-1.767	-2.429	2.747
H23	-3.553	0.626	1.627
H24	-2.698	0.168	0.161
H25	-4.442	-0.194	0.324

COCSSCC#N

Relaxed:
atom	x (Å)	y (Å)	z (Å)
C1	-1.498	1.667	1.815
O2	-1.510	0.526	0.976
C3	-0.318	-0.182	0.996
S4	1.092	0.672	0.188
S5	0.558	0.618	-1.772
C6	1.421	-0.878	-2.353
C7	0.945	-2.085	-1.691
N8	0.560	-3.023	-1.135
H9	-0.769	2.402	1.470
H10	-2.494	2.095	1.773
H11	-1.264	1.384	2.844
H12	-0.482	-1.127	0.489
H13	0.042	-0.356	2.016
H14	2.492	-0.769	-2.195
H15	1.226	-0.942	-3.423

208.4 kcal/mol higher:
atom	x (Å)	y (Å)	z (Å)
C1	-1.229	1.772	1.702
O2	-1.525	0.545	0.932
C3	-0.377	-0.120	1.166
S4	1.093	0.670	0.395
S5	0.569	0.492	-1.726
C6	1.136	-0.843	-2.400
C7	0.997	-2.156	-1.614
N8	0.488	-3.029	-1.160
H9	-0.809	2.412	1.509
H10	-2.335	2.109	1.804
H11	-1.213	1.429	2.752
H12	-0.551	-1.217	0.350
H13	0.018	-0.480	1.861
H14	2.532	-0.850	-2.238
H15	1.124	-0.650	-3.443

C=C[C@H](Br)N/C=C/OC(C)=O

92.6 kcal/mol higher:
atom	x (Å)	y (Å)	z (Å)
C1	-4.292	0.359	-0.311
C2	-3.324	-0.598	-0.104
C3	-1.944	-0.568	0.163
Br4	-1.744	-1.792	1.652
N5	-1.424	0.794	0.355
C6	-0.136	0.991	0.327
C7	0.957	0.003	-0.001
O8	2.232	0.452	0.091
C9	3.140	-0.408	-0.391
C10	4.525	0.142	-0.306
O11	2.836	-1.551	-0.888
H12	-3.894	1.263	-0.363
H13	-5.194	0.370	-0.501
H14	-3.843	-1.619	-0.225
H15	-1.432	-1.072	-0.697
H16	-1.963	1.251	0.995
H17	0.174	2.006	0.580
H18	0.732	-0.961	-0.086
H19	5.194	-0.507	-0.622
H20	4.441	1.142	-0.626
H21	4.697	0.320	1.022

Relaxed:
atom	x (Å)	y (Å)	z (Å)
C1	-4.186	0.494	-0.324
C2	-3.431	-0.588	-0.147
C3	-1.957	-0.558	0.071
Br4	-1.618	-1.848	1.631
N5	-1.437	0.712	0.299
C6	-0.059	0.938	0.341
C7	0.877	0.018	0.115
O8	2.200	0.432	0.142
C9	3.116	-0.438	-0.357
C10	4.497	0.118	-0.198
O11	2.831	-1.497	-0.844
H12	-3.768	1.490	-0.339
H13	-5.250	0.398	-0.478
H14	-3.869	-1.576	-0.161
H15	-1.410	-1.059	-0.723
H16	-1.966	1.258	0.961
H17	0.226	1.960	0.542
H18	0.720	-1.030	-0.075
H19	5.211	-0.560	-0.650
H20	4.556	1.098	-0.665
H21	4.717	0.243	0.860